Tautomers (computed, isolated molecules, 298.15 K, ±0.014 eV)

tautomer A,tautomer B,ΔH (A to B) (eV),ΔG (A to B) (eV)
NC1C=C(O)NC1,NC1CNC(=O)C1,-1.098,-1.095
NC1CN=C(O)C1,NC1CNC(=O)C1,-0.494,-0.500